Proton affinities (calculated, isolated molecules, 298.15 K, ±2 kJ/mol):

**CP(C)C1CCSCN1**

ion formed,atom,proton affinity (kJ/mol)
C[PH+](C)C1CCSCN1,P,955.0
CP(C)C1CCSC[NH2+]1,N,936.3
CP(C)C1CC[SH+]CN1,S,866.4

**CC#CCCOC(C)=O**

ion formed,atom,proton affinity (kJ/mol)
CC#CCC[OH+]C(C)=O,O,773.9

**CC#CC1=CC1SC**

ion formed,atom,proton affinity (kJ/mol)
CC#CC1=CC1[SH+]C,S,871.2